Computed torsional energies of CSC1=CC1 (gas phase, the rest relaxed at each angle, atoms numbered as in the SMILES, hydrogens last, ±0.004 eV)

| C1-S2-C3-C4 angle (degrees) | energy (eV) |
| --- | --- |
| 0 | 0.000 |
| 15 | 0.012 |
| 30 | 0.048 |
| 45 | 0.102 |
| 60 | 0.172 |
| 75 | 0.252 |
| 90 | 0.248 |
| 105 | 0.198 |
| 120 | 0.145 |
| 135 | 0.100 |
| 150 | 0.066 |
| 165 | 0.048 |
| 180 | 0.045 |
| 195 | 0.048 |
| 210 | 0.066 |
| 225 | 0.100 |
| 240 | 0.145 |
| 255 | 0.198 |
| 270 | 0.248 |
| 285 | 0.252 |
| 300 | 0.172 |
| 315 | 0.102 |
| 330 | 0.048 |
| 345 | 0.012 |